# Computed bond strengths of Cc1ccc(F)o1 (gas phase, 298.15 K, ±1.8 kJ/mol)

bond: radicals formed | bond dissociation enthalpy (kJ/mol)
- C-H: [CH2]c1ccc(F)o1 + hydrogen atom, [H] | 362.2
- C-C: methyl radical, [CH3] + Fc1cc[c]o1 | 477.7
- C-H: Cc1[c]cc(F)o1 + hydrogen atom, [H] | 501.4
- C-H: Cc1c[c]c(F)o1 + hydrogen atom, [H] | 509.5
- C-F: Cc1cc[c]o1 + fluorine atom, [F] | 546.2